A distorted molecule, computed positions (Å), displacements from the relaxed shape (Å), forces (eV/Å, ±0.009) and work on the way back, half of force times distance (eV). Atoms in the order of the SMILES, hydrogens last

**C=C(C)/C=C/[C@@H]1C[C@H]1Br**

C1: at (-2.926, 1.110, -0.516); moved by (-0.139, 0.056, 0.062); force (10.409, -4.763, -1.722); work (0.910)
C2: at (-1.730, 0.962, 0.369); moved by (-0.042, -0.001, 0.185); force (-2.788, -0.936, -9.441); work (0.814)
C3: at (-1.667, 1.554, 1.675); moved by (-0.006, 0.067, 0.086); force (1.612, 6.460, -5.773); work (0.037)
C4: at (-0.558, 0.319, -0.493); moved by (-0.077, -0.024, -0.134); force (-1.162, 2.171, 6.868); work (0.441)
C5: at (0.598, 0.168, 0.128); moved by (-0.076, -0.030, -0.179); force (1.830, 1.805, 4.736); work (0.520)
C6: at (1.891, -0.270, -0.207); moved by (0.003, 0.182, 0.026); force (-1.558, -6.003, -3.273); work (0.591)
C7: at (1.895, -1.547, -1.491); moved by (0.043, -0.200, -0.046); force (-4.379, 12.495, -25.704); work (0.752)
C8: at (2.054, -1.951, -0.469); moved by (0.013, -0.012, -0.381); force (1.378, -10.274, 31.836); work (5.994)
Br9: at (3.693, -2.787, 0.303); moved by (-0.046, -0.118, -0.086); force (-0.244, 0.360, -0.716); work (-0.015)
H10: at (-3.700, 1.543, -0.134); moved by (-0.006, 0.034, 0.072); force (-5.019, 2.472, 1.401); work (-0.108)
H11: at (-2.644, 0.600, -1.661); moved by (0.152, -0.076, -0.069); force (-1.886, 1.810, 3.522); work (0.334)
H12: at (-2.627, 1.868, 1.784); moved by (-0.005, -0.055, -0.070); force (-2.352, 1.954, 0.940); work (0.081)
H13: at (-1.589, 0.802, 2.170); moved by (-0.154, 0.110, -0.130); force (1.690, -8.232, 7.230); work (1.053)
H14: at (-0.825, 2.262, 1.723); moved by (0.066, 0.010, 0.019); force (-0.659, -0.121, 0.490); work (0.018)
H15: at (-0.532, 0.023, -1.435); moved by (0.017, 0.031, -0.053); force (-1.171, -0.998, -4.277); work (-0.088)
H16: at (0.765, 0.519, 1.281); moved by (0.012, -0.045, -0.044); force (-1.199, -0.360, -2.419); work (-0.054)
H17: at (2.825, 0.078, -0.207); moved by (0.016, -0.022, -0.108); force (3.012, 1.831, 0.276); work (0.011)
H18: at (1.017, -1.408, -2.065); moved by (0.112, 0.125, -0.135); force (-1.478, -0.704, 0.026); work (0.129)
H19: at (2.584, -1.286, -2.237); moved by (-0.124, 0.035, -0.138); force (1.824, -0.015, -0.452); work (0.082)
H20: at (1.195, -2.415, 0.445); moved by (-0.038, 0.080, 0.087); force (2.143, 1.050, -3.545); work (0.153)

Sum of the work: 11.656 eV. Energy above the relaxed shape: 10.513 eV